# Computed electron affinities of radicals (gas phase, 298.15 K, ±0.02 eV)

| radical | anion | electron affinity (eV) |
| --- | --- | --- |
| C=CC([N]C=CP(C)C)C(F)F | C=CC([N-]C=CP(C)C)C(F)F | 2.157 |
| [C]#CCC=CC(OC=C)N(C)C | [C-]#CCC=CC(OC=C)N(C)C | 3.082 |
| CCC(=O)COP([O])(=O)O | CCC(=O)COP(=O)([O-])O | 4.430 |